Computed geometry and vibrations (gas phase, Å, at the energy minimum)

CS[C@@H]1CCC[C@@]23NC[C@@]2(C=O)CCN[C@]3([N+](=O)[O-])C1, C13H21N3O3S

Vibrational wavenumbers, cm⁻¹: 46, 56, 91, 112, 131, 149, 164, 182, 208, 227, 234, 256, 273, 289, 295, 317, 330, 337, 358, 362, 375, 389, 417, 435, 459, 468, 511, 553, 564, 627, 653, 672, 713, 742, 756, 771, 784, 806, 839, 846, 855, 867, 884, 904, 910, 924, 940, 971, 972, 976, 986, 1021, 1034, 1039, 1059, 1062, 1088, 1099, 1126, 1139, 1158, 1164, 1189, 1220, 1224, 1238, 1262, 1264, 1280, 1284, 1295, 1316, 1319, 1335, 1346, 1356, 1360, 1366, 1370, 1378, 1384, 1386, 1389, 1406, 1465, 1475, 1476, 1493, 1496, 1502, 1511, 1513, 1521, 1534, 1581, 1747, 3016, 3047, 3049, 3052, 3056, 3059, 3069, 3073, 3077, 3085, 3092, 3106, 3113, 3117, 3128, 3135, 3143, 3144, 3146, 3533, 3555
Zero-point energy: 909 kJ/mol
Entropy at 298.15 K (vibrations below 60 cm^-1 counted as 60): 558.8 J/(mol K)
Rotational constants (GHz): 0.499, 0.284, 0.247

41
CS[C@@H]1CCC[C@@]23NC[C@@]2(C=O)CCN[C@]3([N+](=O)[O-])C1 C13H21N3O3S
C 0.478 3.190 -2.468
S 0.760 3.808 -0.799
C 0.857 2.270 0.168
C 2.036 1.402 -0.308
C 2.390 0.154 0.527
C 1.536 -1.125 0.344
C 0.100 -0.779 -0.071
N 0.124 -0.600 -1.576
C -0.189 -2.065 -1.692
C -0.928 -1.891 -0.344
C -2.275 -1.338 -0.852
O -3.283 -2.001 -0.771
C -1.240 -2.674 0.902
C -1.963 -1.609 1.792
N -1.854 -0.243 1.216
C -0.554 0.261 0.882
N 0.134 0.354 2.302
O 0.476 -0.683 2.851
O 0.101 1.441 2.860
C -0.545 1.644 0.269
H -0.372 2.511 -2.509
H 0.254 4.064 -3.075
H 1.360 2.701 -2.874
H 1.117 2.645 1.158
H 2.904 2.063 -0.269
H 1.918 1.152 -1.361
H 3.420 -0.110 0.288
H 2.409 0.444 1.578
H 1.583 -1.714 1.254
H 1.974 -1.729 -0.449
H 1.045 -0.372 -1.924
H 0.687 -2.712 -1.645
H -0.796 -2.324 -2.558
H -2.245 -0.399 -1.418
H -0.333 -3.028 1.389
H -1.908 -3.512 0.727
H -3.030 -1.821 1.801
H -1.584 -1.647 2.813
H -2.406 0.428 1.733
H -1.181 2.322 0.836
H -0.975 1.521 -0.724

C=C/C=C(\CC(C)=O)C(=O)CN, C9H13NO2

Vibrational wavenumbers, cm⁻¹: 28, 36, 61, 72, 98, 122, 152, 155, 179, 217, 240, 316, 339, 353, 399, 422, 464, 500, 571, 653, 673, 680, 786, 842, 873, 907, 935, 939, 952, 968, 986, 1012, 1019, 1068, 1146, 1175, 1180, 1197, 1225, 1276, 1328, 1339, 1363, 1394, 1402, 1409, 1457, 1465, 1474, 1474, 1486, 1640, 1679, 1693, 1722, 1781, 3042, 3045, 3063, 3090, 3110, 3114, 3150, 3165, 3167, 3188, 3248, 3505, 3579
Zero-point energy: 543 kJ/mol
Entropy at 298.15 K (vibrations below 60 cm^-1 counted as 60): 495.7 J/(mol K)
Rotational constants (GHz): 0.852, 0.784, 0.453

25
C=C/C=C(\CC(C)=O)C(=O)CN C9H13NO2
C -1.412 -3.335 1.547
C -1.389 -2.204 0.829
C -0.331 -1.222 0.969
C -0.227 -0.052 0.309
C -1.193 0.464 -0.711
C -0.541 0.575 -2.085
C -1.031 1.693 -2.961
O 0.307 -0.211 -2.439
C 0.929 0.853 0.540
O 0.977 1.922 -0.042
C 2.052 0.444 1.488
N 3.138 1.395 1.590
H -0.634 -3.556 2.265
H -2.204 -4.059 1.431
H -2.180 -2.016 0.115
H 0.440 -1.483 1.684
H -1.561 1.446 -0.414
H -2.058 -0.191 -0.818
H -0.607 1.605 -3.956
H -0.727 2.638 -2.509
H -2.120 1.689 -3.011
H 1.627 0.277 2.479
H 2.447 -0.517 1.156
H 3.529 1.552 0.670
H 2.768 2.294 1.872

CCCNC(=O)NCC#N, C6H11N3O

Vibrational wavenumbers, cm⁻¹: 29, 48, 78, 80, 96, 229, 233, 243, 284, 320, 331, 364, 446, 507, 545, 630, 704, 759, 776, 865, 905, 915, 943, 1047, 1059, 1088, 1139, 1182, 1196, 1248, 1294, 1309, 1338, 1350, 1386, 1419, 1420, 1461, 1484, 1500, 1509, 1515, 1516, 1567, 1772, 2294, 3034, 3038, 3060, 3085, 3092, 3110, 3123, 3124, 3150, 3609, 3630
Zero-point energy: 463 kJ/mol
Entropy at 298.15 K (vibrations below 60 cm^-1 counted as 60): 444.3 J/(mol K)
Rotational constants (GHz): 4.116, 0.508, 0.503

21
CCCNC(=O)NCC#N C6H11N3O
C 1.150 -2.402 -2.339
C 0.237 -1.752 -1.311
C 0.158 -0.246 -1.514
N -0.676 0.433 -0.538
C -0.185 0.658 0.716
O 0.972 0.466 1.035
N -1.136 1.123 1.621
C -0.637 1.639 2.875
C -0.167 3.033 2.783
N 0.158 4.139 2.696
H 2.158 -1.991 -2.274
H 0.786 -2.232 -3.353
H 1.219 -3.477 -2.185
H -0.767 -2.178 -1.377
H 0.606 -1.944 -0.303
H -0.234 -0.014 -2.504
H 1.154 0.188 -1.441
H -1.671 0.318 -0.623
H -1.901 1.639 1.220
H 0.195 1.013 3.185
H -1.418 1.588 3.629

Sc1ccc(S)nc1, C5H5NS2

Vibrational wavenumbers, cm⁻¹: 83, 96, 200, 231, 293, 326, 342, 407, 491, 546, 642, 743, 780, 836, 906, 928, 939, 979, 1032, 1126, 1157, 1178, 1248, 1320, 1397, 1491, 1590, 1620, 2714, 2720, 3167, 3186, 3205
Zero-point energy: 227 kJ/mol
Entropy at 298.15 K (vibrations below 60 cm^-1 counted as 60): 374.0 J/(mol K)
Rotational constants (GHz): 5.693, 0.703, 0.626

13
Sc1ccc(S)nc1 C5H5NS2
S 0.044 2.855 -1.072
C 0.009 1.202 -0.468
C -0.697 0.233 -1.183
C -0.726 -1.064 -0.710
C -0.044 -1.360 0.473
S -0.076 -3.014 1.079
N 0.632 -0.448 1.166
C 0.653 0.802 0.699
H 0.805 3.352 -0.092
H -1.214 0.494 -2.096
H -1.264 -1.836 -1.241
H 0.665 -2.733 2.155
H 1.213 1.516 1.289

CSN1C(=O)CC(=O)NC1=O, C5H6N2O3S

Vibrational wavenumbers, cm⁻¹: 47, 52, 78, 124, 132, 189, 264, 297, 366, 392, 429, 474, 532, 610, 613, 660, 683, 690, 730, 762, 941, 962, 979, 992, 1017, 1088, 1196, 1236, 1307, 1346, 1352, 1400, 1428, 1448, 1467, 1489, 1778, 1798, 1821, 3048, 3061, 3144, 3150, 3155, 3603
Zero-point energy: 313 kJ/mol
Entropy at 298.15 K (vibrations below 60 cm^-1 counted as 60): 432.5 J/(mol K)
Rotational constants (GHz): 1.742, 0.766, 0.579

17
CSN1C(=O)CC(=O)NC1=O C5H6N2O3S
C 2.202 -0.428 -1.851
S 2.321 -0.303 -0.065
N 0.680 -0.017 0.319
C -0.180 -1.123 0.458
O 0.158 -2.232 0.142
C -1.521 -0.846 1.087
C -2.047 0.555 0.970
O -3.198 0.852 1.177
N -1.107 1.502 0.628
C 0.229 1.314 0.308
O 0.931 2.245 0.019
H 3.216 -0.615 -2.200
H 1.845 0.508 -2.273
H 1.566 -1.264 -2.128
H -1.421 -1.067 2.153
H -2.252 -1.541 0.685
H -1.421 2.459 0.572